## Calculated conformers (isolated molecules, atoms numbered as in the SMILES, hydrogens last, from a machine-learned potential, ±0.004 eV)

### CSc1ccc2ccc(C(=O)O)cc2n1

conformer: shape | relative energy (eV)
- 1: C1-S2-C3-C4 180°; C8-C9-C10-O11 0°; C9-C10-O12-H23 -180° | 0.000
- 2: C1-S2-C3-C4 -180°; C8-C9-C10-O11 -178°; C9-C10-O12-H23 -180° | 0.015

### CSc1ccc2ccc(C(C)(C)C)cc2n1

- 1: C1-S2-C3-C4 -180°; C8-C9-C10-C11 180° | 0.000
- 2: C1-S2-C3-C4 179°; C8-C9-C10-C11 0° | 0.032